# Electron affinities of radicals, calculated (isolated molecules, 298.15 K, ±0.5 kcal/mol)

radical,anion,electron affinity (kcal/mol)
CC(C)c1coc([S])n1,CC(C)c1coc([S-])n1,61.9
CC(C)c1nc(C([O])=O)co1,CC(C)c1nc(C(=O)[O-])co1,82.4
CC(C)c1nc(C([NH])=O)co1,CC(C)c1nc(C([NH-])=O)co1,68.2
CC(C)c1nc([NH])co1,CC(C)c1nc([NH-])co1,28.4